# Enthalpies of isomers (calculated, gas phase, 298.15 K)

## C5H8BrNO (±0.8 kJ/mol)

isomer	relative enthalpy (kJ/mol)
CC(=O)C/C=N/CBr	0.0
CC(=O)C/C=N\CBr	12.2

## C5H4BrNS (±1.5 kJ/mol)

isomer	relative enthalpy (kJ/mol)
Sc1cccc(Br)n1	0.0
Sc1ccc(Br)cn1	7.6
Sc1ccncc1Br	12.6
Sc1cnccc1Br	17.0
Sc1cncc(Br)c1	19.3

## C7H12NP (±1.7 kJ/mol)

isomer	relative enthalpy (kJ/mol)
CP(C)N1C=CC=CC1	0.0
CC#CC(=N)CP(C)C	104.0
CC#CCC(=N)P(C)C	115.6
C#CCCC(=N)P(C)C	134.1
C#CC[C@H]1N[C@@H]1P(C)C	197.7

## C11H17NO3 (±1 kJ/mol)

isomer	relative enthalpy (kJ/mol)
C=C[C@H](CC(=O)O)C[C@H](C=C)NC(C)=O	0.0
C=C[C@H](CC(=O)O)C[C@@H](C=C)NC(C)=O	4.3

## C11H26Si2 (±1 kJ/mol)

isomer	relative enthalpy (kJ/mol)
C[Si](C)(C)[C@H]1CC[C@H]([Si](C)(C)C)C1	0.0
C[Si](C)(C)[C@H]1CC[C@@H]([Si](C)(C)C)C1	0.6

## C6H10ClN (±0.8 kJ/mol)

isomer	relative enthalpy (kJ/mol)
Cl[C@H]1N[C@@H]1C1CCC1	0.0
Cl[C@H]1N[C@H]1C1CCC1	4.8

## C8H14O3S (±0.9 kJ/mol)

isomer	relative enthalpy (kJ/mol)
C[C@H]1C[C@@H](S(C)(=O)=O)CCC1=O	0.0
C[C@H]1C[C@H](S(C)(=O)=O)CCC1=O	1.7

## C14H18 (±1 kJ/mol)

isomer	relative enthalpy (kJ/mol)
C=CC[C@H]1CC[C@@H](c2ccccc2)C1	0.0
C=CC[C@H]1CC[C@H](c2ccccc2)C1	0.4